**Conformers (computed, gas phase, atoms numbered as in the SMILES, hydrogens last, ±0.1 kcal/mol)**

**CS(=O)(=O)c1cccc(OCC2CC2)c1**

| conformer | shape | relative energy (kcal/mol) |
| --- | --- | --- |
| 1 | C1-S2-C5-C6 89°; C8-C9-O10-C11 -179°; C9-O10-C11-C12 -180°; O10-C11-C12-C13 154° | 0.00 |
| 2 | C1-S2-C5-C6 -86°; C8-C9-O10-C11 -178°; C9-O10-C11-C12 179°; O10-C11-C12-C13 151° | 0.04 |
| 3 | C1-S2-C5-C6 86°; C8-C9-O10-C11 174°; C9-O10-C11-C12 -73°; O10-C11-C12-C13 -144° | 0.54 |
| 4 | C1-S2-C5-C6 -89°; C8-C9-O10-C11 0°; C9-O10-C11-C12 -179°; O10-C11-C12-C13 82° | 0.70 |
| 5 | C1-S2-C5-C6 90°; C8-C9-O10-C11 1°; C9-O10-C11-C12 -180°; O10-C11-C12-C13 150° | 0.72 |

**CS(=O)(=O)c1cccc(OCCO)c1**

| conformer | shape | relative energy (kcal/mol) |
| --- | --- | --- |
| 1 | C1-S2-C5-C6 -85°; C8-C9-O10-C11 -177°; C9-O10-C11-C12 176°; O10-C11-C12-O13 -63°; C11-C12-O13-H25 55° | 0.00 |
| 2 | C1-S2-C5-C6 -88°; C8-C9-O10-C11 -180°; C9-O10-C11-C12 179°; O10-C11-C12-O13 -63°; C11-C12-O13-H25 56° | 0.01 |
| 3 | C1-S2-C5-C6 -83°; C8-C9-O10-C11 -179°; C9-O10-C11-C12 -82°; O10-C11-C12-O13 -60°; C11-C12-O13-H25 51° | 1.38 |
| 4 | C1-S2-C5-C6 -87°; C8-C9-O10-C11 -177°; C9-O10-C11-C12 178°; O10-C11-C12-O13 179°; C11-C12-O13-H25 74° | 2.01 |

**CS(=O)(=O)c1cccc(OCF)c1**

| conformer | shape | relative energy (kcal/mol) |
| --- | --- | --- |
| 1 | C1-S2-C5-C6 -95°; C8-C9-O10-C11 -167°; C9-O10-C11-F12 -76° | 0.00 |
| 2 | C1-S2-C5-C6 -91°; C8-C9-O10-C11 -19°; C9-O10-C11-F12 78° | 0.44 |
| 3 | C1-S2-C5-C6 -87°; C8-C9-O10-C11 166°; C9-O10-C11-F12 76° | 0.75 |
| 4 | C1-S2-C5-C6 -83°; C8-C9-O10-C11 -177°; C9-O10-C11-F12 177° | 3.43 |

**CS(=O)(=O)c1cccc(OCN)c1**

| conformer | shape | relative energy (kcal/mol) |
| --- | --- | --- |
| 1 | C1-S2-C5-C6 85°; C8-C9-O10-C11 178°; C9-O10-C11-N12 -178°; O10-C11-N12-H22 61° | 0.00 |
| 2 | C1-S2-C5-C6 -84°; C8-C9-O10-C11 178°; C9-O10-C11-N12 -75°; O10-C11-N12-H22 65° | 0.36 |
| 3 | C1-S2-C5-C6 -90°; C8-C9-O10-C11 -2°; C9-O10-C11-N12 -180°; O10-C11-N12-H22 60° | 0.54 |
| 4 | C1-S2-C5-C6 -91°; C8-C9-O10-C11 -11°; C9-O10-C11-N12 -71°; O10-C11-N12-H22 64° | 0.74 |

**CS(=O)(=O)c1cccc(OCS)c1**

| conformer | shape | relative energy (kcal/mol) |
| --- | --- | --- |
| 1 | C1-S2-C5-C6 -92°; C8-C9-O10-C11 179°; C9-O10-C11-S12 -73°; O10-C11-S12-H22 -72° | 0.00 |
| 2 | C1-S2-C5-C6 -89°; C8-C9-O10-C11 -172°; C9-O10-C11-S12 76°; O10-C11-S12-H22 -83° | 0.38 |
| 3 | C1-S2-C5-C6 86°; C8-C9-O10-C11 178°; C9-O10-C11-S12 -73°; O10-C11-S12-H22 -73° | 0.71 |
| 4 | C1-S2-C5-C6 89°; C8-C9-O10-C11 0°; C9-O10-C11-S12 -74°; O10-C11-S12-H22 -72° | 0.89 |
| 5 | C1-S2-C5-C6 -91°; C8-C9-O10-C11 -2°; C9-O10-C11-S12 -73°; O10-C11-S12-H22 -72° | 1.01 |

**CS(=O)(=O)c1cccc(OC[N+](=O)[O-])c1**

| conformer | shape | relative energy (kcal/mol) |
| --- | --- | --- |
| 1 | C1-S2-C5-C6 -92°; C8-C9-O10-C11 -175°; C9-O10-C11-N12 -77°; O10-C11-N12-O13 -1° | 0.00 |
| 2 | C1-S2-C5-C6 88°; C8-C9-O10-C11 8°; C9-O10-C11-N12 -77°; O10-C11-N12-O13 -7° | 0.74 |
| 3 | C1-S2-C5-C6 -92°; C8-C9-O10-C11 12°; C9-O10-C11-N12 -79°; O10-C11-N12-O13 -5° | 1.26 |